Computed reaction enthalpies from bond strengths (isolated molecules, 298.15 K, bond dissociation enthalpies in kcal/mol, from a machine-learned potential, ±0.5 kcal/mol)

C#CCCSSCCC(=O)O + [H][H] → C#CCCSSC + CC(=O)O; broken C-C in C#CCCSSCCC(=O)O 81.2, H-H in [H][H] 104.1; formed C-H in C#CCCSSC 95.5, C-H in CC(=O)O 98.6; ΔH 185.3 - 194.1 = -8.8 kcal/mol

C#CCCSSCOC(F)(F)F + S → C#CCCSSCS + OC(F)(F)F; broken C-O in C#CCCSSCOC(F)(F)F 90.9, S-H in S 90.9; formed C-S in C#CCCSSCS 69.1, O-H in OC(F)(F)F 119.5; ΔH 181.8 - 188.6 = -6.8 kcal/mol

C#CCSSCCC + ClCl → CCCl + C#CCSSCCl; broken C-C in C#CCSSCCC 84.5, Cl-Cl in ClCl 57.8; formed C-Cl in CCCl 84.7, C-Cl in C#CCSSCCl 77.4; ΔH 142.3 - 162.1 = -19.8 kcal/mol